Calculated bond strengths (isolated molecules, 298.15 K, some bonds left out, ±2 kJ/mol)

**NC(=O)c1cc(F)no1**

bond: radicals formed | bond dissociation enthalpy (kJ/mol)
C-N: amino radical, [NH2] + O=[C]c1cc(F)no1 | 433.8
C-C: N[C]=O + Fc1c[c]on1 | 448.1
C-F: NC(=O)c1c[c]no1 + fluorine atom, [F] | 533.2
N-H: [NH]C(=O)c1cc(F)no1 + hydrogen atom, [H] | 483.8
C-H: NC(=O)c1[c]c(F)no1 + hydrogen atom, [H] | 520.0

**NC(=O)c1nc(N(O)C(F)(F)F)cs1**

C-N: amino radical, [NH2] + O=[C]c1nc(N(O)C(F)(F)F)cs1 | 436.9
C-C: N[C]=O + ON(c1cs[c]n1)C(F)(F)F | 433.7
C-N: NC(=O)c1n[c]cs1 + O[N]C(F)(F)F | 357.8
N-O: NC(=O)c1nc([N]C(F)(F)F)cs1 + hydroxyl radical, [OH] | 197.9
C-N: NC(=O)c1nc([N]O)cs1 + F[C](F)F | 289.2
C-F: NC(=O)c1nc(N(O)[C](F)F)cs1 + fluorine atom, [F] | 522.5
N-H: [NH]C(=O)c1nc(N(O)C(F)(F)F)cs1 + hydrogen atom, [H] | 488.1
O-H: NC(=O)c1nc(N([O])C(F)(F)F)cs1 + hydrogen atom, [H] | 328.6
C-H: NC(=O)c1nc(N(O)C(F)(F)F)[c]s1 + hydrogen atom, [H] | 503.0

**CC(Br)C(=O)O**

C-C: methyl radical, [CH3] + O=C(O)[CH]Br | 352.8
C-Br: C[CH]C(=O)O + bromine atom, [Br] | 253.9
C-C: C[CH]Br + O=[C]O | 367.3
C-O: CC(Br)[C]=O + hydroxyl radical, [OH] | 450.9
C-H: [CH2]C(Br)C(=O)O + hydrogen atom, [H] | 417.5
C-H: C[C](Br)C(=O)O + hydrogen atom, [H] | 388.0
O-H: CC(Br)C([O])=O + hydrogen atom, [H] | 460.7

**CN(C)C#Cc1cc(N)sn1**

C-N: methyl radical, [CH3] + C[N]C#Cc1cc(N)sn1 | 266.2
C-N: C[N]C + [C]#Cc1cc(N)sn1 | 468.3
C-C: [C]#CN(C)C + Nc1c[c]ns1 | 482.6
C-N: CN(C)C#Cc1c[c]sn1 + amino radical, [NH2] | 440.8
C-H: [CH2]N(C)C#Cc1cc(N)sn1 + hydrogen atom, [H] | 387.8
C-H: CN(C)C#Cc1[c]c(N)sn1 + hydrogen atom, [H] | 486.2
N-H: CN(C)C#Cc1cc([NH])sn1 + hydrogen atom, [H] | 361.8

**CC(=O)c1coc(C(F)(F)F)n1**

C-C: methyl radical, [CH3] + O=[C]c1coc(C(F)(F)F)n1 | 372.4
C-C: acetyl radical, C[C]=O + FC(F)(F)c1n[c]co1 | 440.2
C-C: CC(=O)c1co[c]n1 + F[C](F)F | 462.8
C-F: CC(=O)c1coc([C](F)F)n1 + fluorine atom, [F] | 508.8
C-H: [CH2]C(=O)c1coc(C(F)(F)F)n1 + hydrogen atom, [H] | 400.2
C-H: CC(=O)c1[c]oc(C(F)(F)F)n1 + hydrogen atom, [H] | 515.1

**O=C(O)CCOC(=O)O**

C-O: O=[C]CCOC(=O)O + hydroxyl radical, [OH] | 459.3
C-C: O=[C]O + [CH2]COC(=O)O | 389.8
C-C: [CH2]C(=O)O + [CH2]OC(=O)O | 360.5
C-O: [CH2]CC(=O)O + [O]C(=O)O | 374.3
C-O: [O]CCC(=O)O + O=[C]O | 425.7
C-O: O=[C]OCCC(=O)O + hydroxyl radical, [OH] | 469.2
O-H: [O]C(=O)CCOC(=O)O + hydrogen atom, [H] | 462.1
C-H: O=C(O)[CH]COC(=O)O + hydrogen atom, [H] | 402.4
C-H: O=C(O)C[CH]OC(=O)O + hydrogen atom, [H] | 416.1
O-H: [O]C(=O)OCCC(=O)O + hydrogen atom, [H] | 462.1

**CCc1cnc(C#N)cn1**

C-C: methyl radical, [CH3] + [CH2]c1cnc(C#N)cn1 | 327.4
C-C: ethyl radical, [CH2]C + N#Cc1cn[c]cn1 | 423.3
C-C: CCc1cn[c]cn1 + [C]#N | 525.8
C-H: [CH2]Cc1cnc(C#N)cn1 + hydrogen atom, [H] | 427.5
C-H: C[CH]c1cnc(C#N)cn1 + hydrogen atom, [H] | 359.5
C-H: CCc1[c]nc(C#N)cn1 + hydrogen atom, [H] | 451.0
C-H: CCc1cnc(C#N)[c]n1 + hydrogen atom, [H] | 452.9

**CN(C)CC(=O)OCC(N)=O**

C-N: methyl radical, [CH3] + C[N]CC(=O)OCC(N)=O | 336.5
C-N: C[N]C + [CH2]C(=O)OCC(N)=O | 317.0
C-C: [CH2]N(C)C + NC(=O)CO[C]=O | 358.6
C-O: CN(C)C[C]=O + NC(=O)C[O] | 406.5
C-C: [CH2]OC(=O)CN(C)C + N[C]=O | 364.7
C-N: CN(C)CC(=O)OC[C]=O + amino radical, [NH2] | 423.7
C-H: [CH2]N(C)CC(=O)OCC(N)=O + hydrogen atom, [H] | 393.5
C-H: CN(C)[CH]C(=O)OCC(N)=O + hydrogen atom, [H] | 341.3
C-H: CN(C)CC(=O)O[CH]C(N)=O + hydrogen atom, [H] | 393.7
N-H: CN(C)CC(=O)OCC([NH])=O + hydrogen atom, [H] | 480.2